Calculated proton affinities of C=C(C)C(C=O)CCl (isolated molecules, 298.15 K, ±0.02 eV)

ion formed,atom,proton affinity (eV)
C=C(C)C(C=[OH+])CCl,O,8.321